## Computed conformers of COc1cc(Oc2ccc3occc3c2)ncn1 (isolated molecules, atoms numbered as in the SMILES, hydrogens last, ±0.4 kJ/mol)

{"conformer": "1", "shape": "C1-O2-C3-C4 179°; C4-C5-O6-C7 -175°; C5-O6-C7-C8 79°", "delta_e_kj_per_mol": 0.00}
{"conformer": "2", "shape": "C1-O2-C3-C4 -180°; C4-C5-O6-C7 -175°; C5-O6-C7-C8 72°", "delta_e_kj_per_mol": 0.07}
{"conformer": "3", "shape": "C1-O2-C3-C4 180°; C4-C5-O6-C7 179°; C5-O6-C7-C8 -97°", "delta_e_kj_per_mol": 0.28}
{"conformer": "4", "shape": "C1-O2-C3-C4 180°; C4-C5-O6-C7 0°; C5-O6-C7-C8 95°", "delta_e_kj_per_mol": 2.72}